Bond strengths, calculated (gas phase, 298.15 K, from a machine-learned potential, ±2 kJ/mol)

CC(C)C(C#N)C(Cl)(c1ncno1)c1nnc(OC(F)(F)F)o1

bond	radicals formed	bond dissociation enthalpy (kJ/mol)
C-F	CC(C)C(C#N)C(Cl)(c1ncno1)c1nnc(O[C](F)F)o1 + [F]	529.2
C-H	CC(C)C(C#N)C(Cl)(c1n[c]no1)c1nnc(OC(F)(F)F)o1 + [H]	501.7
C-O	CC(C)C(C#N)C(Cl)(c1nn[c]o1)c1ncno1 + [O]C(F)(F)F	481.9
C-C	CC(C)[CH]C(Cl)(c1ncno1)c1nnc(OC(F)(F)F)o1 + [C]#N	477.4
C-H	[CH2]C(C)C(C#N)C(Cl)(c1ncno1)c1nnc(OC(F)(F)F)o1 + [H]	421.6
C-H	C[C](C)C(C#N)C(Cl)(c1ncno1)c1nnc(OC(F)(F)F)o1 + [H]	405.4
C-C	CC(C)C(C#N)[C](Cl)c1ncno1 + FC(F)(F)Oc1nn[c]o1	385.3
C-H	CC(C)[C](C#N)C(Cl)(c1ncno1)c1nnc(OC(F)(F)F)o1 + [H]	382.1
C-C	CC(C)C(C#N)[C](Cl)c1nnc(OC(F)(F)F)o1 + [c]1ncno1	371.3
C-C	[CH3] + C[CH]C(C#N)C(Cl)(c1ncno1)c1nnc(OC(F)(F)F)o1	368.5
C-C	C[CH]C + N#C[CH]C(Cl)(c1ncno1)c1nnc(OC(F)(F)F)o1	345.0
C-O	CC(C)C(C#N)C(Cl)(c1ncno1)c1nnc([O])o1 + F[C](F)F	300.8
C-C	CC(C)[CH]C#N + FC(F)(F)Oc1nnc([C](Cl)c2ncno2)o1	252.0
C-Cl	CC(C)C(C#N)[C](c1ncno1)c1nnc(OC(F)(F)F)o1 + [Cl]	238.6

C=CSC(C=C)C(C)=O

bond	radicals formed	bond dissociation enthalpy (kJ/mol)
C-H	[CH]=CC(SC=C)C(C)=O + [H]	468.0
C-H	[CH]=CSC(C=C)C(C)=O + [H]	465.1
C-H	C=[C]C(SC=C)C(C)=O + [H]	452.4
C-H	C=[C]SC(C=C)C(C)=O + [H]	436.3
C-H	[CH2]C(=O)C(C=C)SC=C + [H]	403.1
C-S	[CH]=C + C=CC([S])C(C)=O	362.1
C-C	C=CSC([C]=O)C=C + [CH3]	359.4
C-C	C=CS[CH]C(C)=O + [CH]=C	354.9
C-H	C=CS[C](C=C)C(C)=O + [H]	341.3
C-C	C=C[CH]SC=C + C[C]=O	269.1
C-S	C=C[S] + C=C[CH]C(C)=O	201.4

NC(=O)C(Br)CCC1CCC1

bond	radicals formed	bond dissociation enthalpy (kJ/mol)
N-H	[NH]C(=O)C(Br)CCC1CCC1 + [H]	475.5
C-H	NC(=O)C(Br)CCC1[CH]CC1 + [H]	425.0
C-N	[NH2] + O=[C]C(Br)CCC1CCC1	424.6
C-H	NC(=O)C(Br)CCC1C[CH]C1 + [H]	418.4
C-H	NC(=O)C(Br)C[CH]C1CCC1 + [H]	414.3
C-H	NC(=O)C(Br)CC[C]1CCC1 + [H]	412.7
C-H	NC(=O)C(Br)[CH]CC1CCC1 + [H]	405.4
C-C	[CH2]CC(Br)C(N)=O + [CH]1CCC1	381.4
C-H	NC(=O)[C](Br)CCC1CCC1 + [H]	381.0
C-C	[CH2]C(Br)C(N)=O + [CH2]C1CCC1	368.1
C-C	N[C]=O + Br[CH]CCC1CCC1	357.1
C-C	NC(=O)[CH]Br + [CH2]CC1CCC1	355.6
C-Br	NC(=O)[CH]CCC1CCC1 + [Br]	270.9

C=CC(OCC=CS(C)=O)c1ccc(C)cc1

bond	radicals formed	bond dissociation enthalpy (kJ/mol)
C-H	C=CC(OCC=CS(C)=O)c1c[c]c(C)cc1 + [H]	471.3
C-H	C=CC(OCC=CS(C)=O)c1[c]cc(C)cc1 + [H]	470.9
C-H	[CH]=CC(OCC=CS(C)=O)c1ccc(C)cc1 + [H]	467.2
C-H	C=CC(OCC=[C]S(C)=O)c1ccc(C)cc1 + [H]	463.2
C-H	C=[C]C(OCC=CS(C)=O)c1ccc(C)cc1 + [H]	461.3
C-H	C=CC(OC[C]=CS(C)=O)c1ccc(C)cc1 + [H]	454.8
C-C	C=CC(OCC=CS(C)=O)c1cc[c]cc1 + [CH3]	432.9
C-H	[CH2]S(=O)C=CCOC(C=C)c1ccc(C)cc1 + [H]	427.7
C-C	[CH2]OC(C=C)c1ccc(C)cc1 + [CH]=CS(C)=O	414.2
C-H	[CH2]c1ccc(C(C=C)OCC=CS(C)=O)cc1 + [H]	374.3
C-C	C=C[CH]OCC=CS(C)=O + Cc1cc[c]cc1	358.5
C-C	[CH]=C + Cc1ccc([CH]OCC=CS(C)=O)cc1	358.0
C-H	C=CC(O[CH]C=CS(C)=O)c1ccc(C)cc1 + [H]	335.8
C-H	C=C[C](OCC=CS(C)=O)c1ccc(C)cc1 + [H]	325.4
C-O	C=CC([O])c1ccc(C)cc1 + [CH2]C=CS(C)=O	305.5
C-S	[CH]=CCOC(C=C)c1ccc(C)cc1 + C[S]=O	276.1
C-O	C=C[CH]c1ccc(C)cc1 + CS(=O)C=CC[O]	273.8
C-S	C=CC(OCC=C[S]=O)c1ccc(C)cc1 + [CH3]	213.9

COCC=Cc1cccc(-c2ccccc2)c1

bond	radicals formed	bond dissociation enthalpy (kJ/mol)
C-C	COCC=Cc1c[c]ccc1 + [c]1ccccc1	493.7
C-C	[CH]=CCOC + [c]1cccc(-c2ccccc2)c1	489.0
C-H	COCC=Cc1[c]ccc(-c2ccccc2)c1 + [H]	473.8
C-H	COCC=Cc1cccc(-c2cc[c]cc2)c1 + [H]	472.7
C-H	COCC=Cc1cc[c]c(-c2ccccc2)c1 + [H]	472.3
C-H	COCC=Cc1c[c]cc(-c2ccccc2)c1 + [H]	471.4
C-H	COCC=Cc1cccc(-c2c[c]ccc2)c1 + [H]	471.1
C-H	COCC=Cc1cccc(-c2[c]cccc2)c1 + [H]	470.7
C-H	COCC=Cc1[c]c(-c2ccccc2)ccc1 + [H]	468.8
C-H	COC[C]=Cc1cccc(-c2ccccc2)c1 + [H]	457.1
C-H	COCC=[C]c1cccc(-c2ccccc2)c1 + [H]	434.8
C-C	[CH2]OC + [CH]=Cc1cccc(-c2ccccc2)c1	411.4
C-H	[CH2]OCC=Cc1cccc(-c2ccccc2)c1 + [H]	402.4
C-O	[CH3] + [O]CC=Cc1cccc(-c2ccccc2)c1	351.1
C-H	CO[CH]C=Cc1cccc(-c2ccccc2)c1 + [H]	319.1
C-O	C[O] + [CH2]C=Cc1cccc(-c2ccccc2)c1	276.2

O=CCCC[N+](=O)[O-]

bond	radicals formed	bond dissociation enthalpy (kJ/mol)
C-H	O=CC[CH]C[N+](=O)[O-] + [H]	420.0
C-H	O=CCC[CH][N+](=O)[O-] + [H]	403.5
C-H	O=C[CH]CC[N+](=O)[O-] + [H]	386.9
C-C	[CH2]CC=O + [CH2][N+](=O)[O-]	381.5
C-H	O=[C]CCC[N+](=O)[O-] + [H]	378.2
C-C	[CH2]C=O + [CH2]C[N+](=O)[O-]	354.9
C-C	[CH]=O + [CH2]CC[N+](=O)[O-]	354.0
C-N	[CH2]CCC=O + O=[N+][O-]	262.4

NCC1COC([N+](=O)[O-])C1

bond	radicals formed	bond dissociation enthalpy (kJ/mol)
N-H	[NH]CC1COC([N+](=O)[O-])C1 + [H]	420.0
C-H	NCC1[CH]C([N+](=O)[O-])OC1 + [H]	414.4
C-H	NC[C]1COC([N+](=O)[O-])C1 + [H]	407.6
C-H	NCC1[CH]OC([N+](=O)[O-])C1 + [H]	406.9
C-H	N[CH]C1COC([N+](=O)[O-])C1 + [H]	384.5
C-H	NCC1CO[C]([N+](=O)[O-])C1 + [H]	382.7
C-N	[NH2] + [CH2]C1COC([N+](=O)[O-])C1	360.0
C-C	[CH2]N + O=[N+]([O-])C1C[CH]CO1	340.6
C-N	NCC1C[CH]OC1 + O=[N+][O-]	252.9